# Computed electron affinities of radicals (isolated molecules, 298.15 K, ±2 kJ/mol)

{"radical": "CCC1=N[N]C([N+](=O)[O-])=C1", "anion": "CCc1cc([N+](=O)[O-])[n-]n1", "electron_affinity_kj_per_mol": 373}